Isomers, computed (gas phase, 298.15 K, machine-learned potential, ±1.2 kJ/mol):

**C14H22N2O4**

isomer	enthalpy above the lowest of these (kJ/mol)
COC(=O)[C@H]1[C@H]2CCC[C@@H](/C=N/O)C[C@@H]2C[C@H]1C(N)=O	12
COC(=O)[C@H]1[C@H]2CCC[C@H](/C=N\O)C[C@H]2C[C@@H]1C(N)=O	11
COC(=O)[C@H]1[C@H]2CCC[C@H](/C=N/O)C[C@H]2C[C@@H]1C(N)=O	5
COC(=O)[C@H]1[C@@H]2CCC[C@H](/C=N/O)C[C@H]2C[C@@H]1C(N)=O	0

**C11H14BrNO**

isomer	enthalpy above the lowest of these (kJ/mol)
Nc1ccc([C@H](Br)CC[C@H]2CO2)cc1	4
Nc1ccc([C@H](Br)CC[C@@H]2CO2)cc1	0

**C7H10ClF**

isomer	enthalpy above the lowest of these (kJ/mol)
FC/C(=C/CCl)C1CC1	127
FC/C=C/[C@H]1C[C@H]1CCl	122
FC[C@H]1CCC=C[C@@H]1Cl	5
F[C@H]1C=CCC[C@@H]1CCl	0

**C16H28O**

isomer	enthalpy above the lowest of these (kJ/mol)
C1CC[C@H]2OCCCC[C@@H]3CCCC[C@@]32CC1	27
C1CC[C@H]2OCCCC[C@H]3CCCC[C@]32CC1	14
C1CC[C@H]2OCCCC[C@@H]3CCCC[C@]32CC1	2
C1CC[C@H]2OCCCC[C@H]3CCCC[C@@]32CC1	0

**C4H4BFN2O2**

isomer	enthalpy above the lowest of these (kJ/mol)
OB(O)c1nnccc1F	101
OB(O)c1cc(F)cnn1	96
OB(O)c1cncnc1F	0

**C5H7Cl**

isomer	enthalpy above the lowest of these (kJ/mol)
C#C[C@H](Cl)CC	77
CCC#CCCl	73
C#C[C@H](C)CCl	69
C/C=C/C=C\Cl	0